Reaction enthalpies from bond strengths, computed (gas phase, 298.15 K, bond dissociation enthalpies in kJ/mol, ±2 kJ/mol)

COC(=O)C[N+](=O)[O-] + N → COC(=O)CN + O=[NH+][O-]
Broken: C-N in COC(=O)C[N+](=O)[O-] 216.9, N-H in N 448.6
Formed: C-N in COC(=O)CN 344.8, N-H in O=[NH+][O-] 294.5
ΔH = 665.5 - 639.3 = 26.2 kJ/mol